# Computed interaction energies (isolated molecules, molecules kept rigid in the shapes that they have in contact, zero with the same shapes far apart, from a machine-learned potential, ±0.1 kcal/mol)

## CN and Nc1ccccc1, N···H

distance (Å): energy (kcal/mol)
1.70: -2.6
1.90: -5.4
2.10: -6.1
2.30: -5.7
2.50: -5.0
2.80: -3.9
3.10: -3.0
3.60: -1.8
4.10: -1.2
5.10: -0.5
6.10: -0.3
8.10: -0.1

## ClC(Cl)Cl and OCCO, Cl···C

3.40: -2.6
3.60: -5.5
3.80: -6.2
4.00: -5.8
4.20: -5.1
4.50: -3.9
4.80: -2.9
5.30: -1.8
5.80: -1.1
6.80: -0.5
7.80: -0.2
9.80: -0.1